Calculated electron affinities of radicals (isolated molecules, 298.15 K, ±1.8 kJ/mol):

{"radical": "[O-][N+]#C[CH]CO", "anion": "[O-][N+]#C[CH-]CO", "electron_affinity_kj_per_mol": 175.2}
{"radical": "CC(=O)[C](Cl)Cl", "anion": "CC(=O)[C-](Cl)Cl", "electron_affinity_kj_per_mol": 205.8}
{"radical": "[CH2]C(=O)NC(Cl)Cl", "anion": "[CH2-]C(=O)NC(Cl)Cl", "electron_affinity_kj_per_mol": 223.7}
{"radical": "[CH2]C(=O)C(Cl)Cl", "anion": "[CH2-]C(=O)C(Cl)Cl", "electron_affinity_kj_per_mol": 235.8}
{"radical": "[O]CCC#[N+][O-]", "anion": "[O-]CCC#[N+][O-]", "electron_affinity_kj_per_mol": 250.4}
{"radical": "[CH2]C(=O)OC(Cl)Cl", "anion": "[CH2-]C(=O)OC(Cl)Cl", "electron_affinity_kj_per_mol": 254.2}
{"radical": "[O-][N+]#C[S]", "anion": "[O-][N+]#C[S-]", "electron_affinity_kj_per_mol": 296.8}
{"radical": "CC(=O)[N]C(Cl)Cl", "anion": "CC(=O)[N-]C(Cl)Cl", "electron_affinity_kj_per_mol": 354.7}